Computed geometry and vibrations (gas phase, Å, at the energy minimum):

CC(C)(c1ccsc1Cn1nccn1)[C@H]([N+](=O)[O-])S(C)(=O)=O, C12H16N4O4S2:

38
CC(C)(c1ccsc1Cn1nccn1)[C@H]([N+](=O)[O-])S(C)(=O)=O C12H16N4O4S2
C -1.3782 0.2120 1.1672
C -0.2363 -0.7889 0.9046
C -0.0760 -1.6457 2.1655
C -0.6333 -1.6323 -0.3080
C -1.1371 -2.9586 -0.1559
C -1.5250 -3.5368 -1.3290
S -1.2887 -2.4849 -2.6408
C -0.6543 -1.2438 -1.6359
C -0.1956 -0.0079 -2.3618
N -0.9162 1.2063 -2.0103
N -0.3071 2.2404 -1.4431
C -1.2864 3.1356 -1.2924
C -2.4679 2.5846 -1.7914
N -2.2064 1.3560 -2.2439
C 1.0542 -0.0158 0.5583
N 2.1037 -0.8752 -0.0980
O 2.7969 -0.3144 -0.9444
O 2.2176 -2.0309 0.2469
S 1.9057 0.8211 1.9419
C 2.8646 2.0405 1.1034
O 0.9014 1.4984 2.7046
O 2.7856 -0.1153 2.5669
H -1.5167 0.9036 0.3403
H -1.1958 0.7804 2.0743
H -2.2993 -0.3577 1.2830
H 0.2137 -1.0166 3.0045
H 0.6664 -2.4282 2.0432
H -1.0357 -2.0937 2.4170
H -1.1957 -3.4728 0.7888
H -1.9261 -4.5244 -1.4788
H 0.8550 0.2146 -2.1920
H -0.3275 -0.1619 -3.4319
H -1.0963 4.0950 -0.8472
H -3.4588 2.9958 -1.8496
H 0.8527 0.7870 -0.1483
H 3.5945 1.5532 0.4652
H 3.3516 2.6032 1.8970
H 2.1968 2.6781 0.5299

Vibrational wavenumbers, cm⁻¹: 40, 42, 60, 64, 70, 86, 93, 106, 159, 166, 178, 194, 202, 212, 224, 247, 258, 275, 284, 300, 322, 340, 358, 362, 371, 392, 445, 481, 490, 508, 514, 595, 637, 672, 674, 677, 697, 736, 757, 763, 773, 786, 816, 835, 856, 884, 896, 903, 920, 926, 958, 977, 980, 988, 992, 1006, 1024, 1051, 1099, 1108, 1148, 1165, 1176, 1184, 1192, 1244, 1252, 1278, 1280, 1299, 1333, 1357, 1375, 1380, 1391, 1402, 1403, 1409, 1416, 1433, 1452, 1456, 1458, 1464, 1487, 1496, 1504, 1504, 1519, 1524, 1569, 1617, 3059, 3062, 3063, 3078, 3115, 3132, 3136, 3143, 3165, 3166, 3171, 3188, 3239, 3259, 3272, 3288
Zero-point energy: 7.906 eV
Entropy at 298.15 K (vibrations below 60 cm^-1 counted as 60): 629.0 J/(mol K)
Rotational constants (GHz): 0.341, 0.242, 0.183

CC(C)(c1cncc(NN)c1C(=O)c1ccccc1)C(F)(F)C=O, C17H17F2N3O2:

41
CC(C)(c1cncc(NN)c1C(=O)c1ccccc1)C(F)(F)C=O C17H17F2N3O2
C 2.0774 0.8151 0.0563
C 2.0889 -0.7229 0.0323
C 2.6913 -1.1987 -1.2997
C 0.6932 -1.3446 0.1840
C 0.5018 -2.5301 0.9103
N -0.6632 -3.1533 1.0505
C -1.7247 -2.6519 0.4241
C -1.6643 -1.5036 -0.3613
N -2.7888 -0.9888 -1.0081
N -3.9327 -1.7941 -1.1689
C -0.4366 -0.8211 -0.4519
C -0.4689 0.4262 -1.2971
O -0.1551 0.3715 -2.4726
C -0.9895 1.6746 -0.6799
C -1.3214 1.7299 0.6739
C -1.7970 2.9144 1.2223
C -1.9441 4.0411 0.4203
C -1.6149 3.9874 -0.9326
C -1.1376 2.8074 -1.4826
C 3.0283 -1.1742 1.1604
F 4.2212 -0.5115 1.0730
F 3.3652 -2.4911 1.0546
C 2.5684 -0.9519 2.6082
O 1.6454 -0.2529 2.9242
H 1.6846 1.2064 -0.8766
H 3.0957 1.1854 0.1405
H 1.4935 1.2043 0.8854
H 2.7433 -2.2842 -1.3410
H 2.0607 -0.8488 -2.1147
H 3.6935 -0.7917 -1.4293
H 1.3266 -3.0120 1.4100
H -2.6560 -3.1837 0.5591
H -2.5893 -0.5104 -1.8715
H -4.4538 -1.7899 -0.3032
H -3.6700 -2.7530 -1.3754
H -1.2005 0.8532 1.2963
H -2.0505 2.9582 2.2717
H -2.3149 4.9620 0.8480
H -1.7307 4.8647 -1.5526
H -0.8741 2.7420 -2.5288
H 3.1994 -1.4796 3.3423

Vibrational wavenumbers, cm⁻¹: 19, 34, 38, 50, 74, 76, 93, 112, 134, 140, 154, 165, 186, 223, 234, 240, 261, 267, 281, 306, 312, 328, 362, 364, 383, 397, 408, 422, 438, 444, 487, 490, 541, 559, 592, 607, 623, 637, 662, 683, 697, 700, 723, 738, 787, 802, 815, 866, 888, 910, 937, 943, 951, 958, 964, 968, 987, 1001, 1016, 1017, 1040, 1046, 1102, 1112, 1131, 1156, 1160, 1173, 1176, 1196, 1203, 1225, 1239, 1255, 1287, 1304, 1323, 1330, 1335, 1345, 1353, 1404, 1406, 1430, 1460, 1481, 1485, 1498, 1505, 1520, 1527, 1534, 1547, 1598, 1626, 1629, 1646, 1692, 1714, 1803, 2970, 3048, 3078, 3133, 3142, 3154, 3171, 3183, 3188, 3188, 3198, 3207, 3212, 3229, 3451, 3567, 3590
Zero-point energy: 8.691 eV
Entropy at 298.15 K (vibrations below 60 cm^-1 counted as 60): 648.8 J/(mol K)
Rotational constants (GHz): 0.333, 0.201, 0.160

CC(C)(c1n[nH]c(/C=N/O)n1)n1cnnn1, C7H10N8O:

26
CC(C)(c1n[nH]c(/C=N/O)n1)n1cnnn1 C7H10N8O
C -1.2253 -0.6965 2.0628
C -0.4314 0.4436 1.4316
C 0.4426 1.1487 2.4603
C 0.3867 -0.0819 0.2857
N 1.6795 0.1669 0.1560
N 1.9884 -0.4945 -0.9759
C 0.8980 -1.1002 -1.4769
C 0.8803 -1.8957 -2.6915
N 1.9723 -2.0192 -3.3416
O 1.7943 -2.8038 -4.4672
N -0.1426 -0.8609 -0.6997
N -1.3848 1.4266 0.8807
C -1.4898 1.9914 -0.3301
N -2.4704 2.8656 -0.3156
N -2.9683 2.8278 0.9453
N -2.3261 1.9731 1.6701
H -1.8644 -0.3051 2.8500
H -0.5317 -1.4198 2.4884
H -1.8357 -1.1924 1.3122
H -0.1915 1.5443 3.2501
H 0.9986 1.9636 2.0030
H 1.1524 0.4424 2.8849
H 2.9259 -0.5024 -1.3377
H -0.0513 -2.3524 -3.0038
H 2.6666 -2.8133 -4.8690
H -0.8725 1.7439 -1.1722

Vibrational wavenumbers, cm⁻¹: 27, 32, 45, 90, 113, 134, 169, 206, 245, 247, 281, 294, 337, 339, 365, 414, 436, 441, 459, 533, 591, 619, 684, 734, 736, 750, 790, 840, 858, 948, 949, 965, 988, 1012, 1024, 1039, 1044, 1081, 1117, 1134, 1163, 1207, 1220, 1226, 1253, 1264, 1303, 1316, 1378, 1406, 1423, 1428, 1442, 1476, 1486, 1494, 1502, 1504, 1514, 1544, 1593, 1688, 3056, 3060, 3141, 3148, 3151, 3157, 3176, 3305, 3663, 3834
Zero-point energy: 5.370 eV
Entropy at 298.15 K (vibrations below 60 cm^-1 counted as 60): 503.6 J/(mol K)
Rotational constants (GHz): 1.156, 0.278, 0.249